Conformers (calculated, gas phase, atoms numbered as in the SMILES, hydrogens last, ±0.4 kJ/mol)

COC(=O)[C@@H]1CO[C@H]2NC[C@@H](C)[C@@H]21:

conformer: shape | relative energy (kJ/mol)
1: C1-O2-C3-O4 2°; O2-C3-C5-C6 -157° | 0.00
2: C1-O2-C3-O4 2°; O2-C3-C5-C6 -162° | 0.03
3: C1-O2-C3-O4 -1°; O2-C3-C5-C6 -82° | 3.35
4: C1-O2-C3-O4 -1°; O2-C3-C5-C6 33° | 6.28

C#CCNC(=O)NCC(=O)O:

1: C2-C3-N4-C5 179°; C3-N4-C5-O6 -11°; N4-C5-N7-C8 169°; C5-N7-C8-C9 -156°; N7-C8-C9-O10 6° | 0.00
2: C2-C3-N4-C5 -90°; C3-N4-C5-O6 -13°; N4-C5-N7-C8 166°; C5-N7-C8-C9 -80°; N7-C8-C9-O10 -11° | 0.91
3: C2-C3-N4-C5 -68°; C3-N4-C5-O6 -175°; N4-C5-N7-C8 -177°; C5-N7-C8-C9 -75°; N7-C8-C9-O10 -121°; hydrogen bond O11-H···O6 1.74 Å | 0.96
4: C2-C3-N4-C5 -174°; C3-N4-C5-O6 9°; N4-C5-N7-C8 -166°; C5-N7-C8-C9 94°; N7-C8-C9-O10 7° | 1.31
5: C2-C3-N4-C5 89°; C3-N4-C5-O6 10°; N4-C5-N7-C8 179°; C5-N7-C8-C9 75°; N7-C8-C9-O10 121°; hydrogen bond O11-H···O6 1.76 Å | 1.37

C=C[C@@H]1C[C@@H]1COC:

1: C1-C2-C3-C4 -20°; C4-C5-C6-O7 -152°; C5-C6-O7-C8 -180° | 0.00
2: C1-C2-C3-C4 -150°; C4-C5-C6-O7 88°; C5-C6-O7-C8 178° | 1.38
3: C1-C2-C3-C4 -152°; C4-C5-C6-O7 -11°; C5-C6-O7-C8 -174° | 2.33
4: C1-C2-C3-C4 -20°; C4-C5-C6-O7 83°; C5-C6-O7-C8 179° | 3.60
5: C1-C2-C3-C4 115°; C4-C5-C6-O7 -160°; C5-C6-O7-C8 179° | 5.16